**Calculated reaction energies (gas phase, 298.15 K, ±0.7 kcal/mol)**

| reaction | type | ΔH (kcal/mol) |
| --- | --- | --- |
| NCCN=CCC(F)(F)F + methane (C) ⇌ CCN=CCC(F)(F)F + methylamine (CN) | exchange of groups with methane | 5.7 |
| Cc1ccc(CC=O)cc1 + hydroxylamine (NO) ⇌ Cc1ccc(CC=NO)cc1 + water (O) | oxime formation | -13.2 |